# Calculated vibrations (gas phase, harmonic)

## ClCO/C=C/C1CC1, C6H9ClO

Harmonic vibrations (cm^-1): 52, 87, 119, 180, 228, 307, 372, 436, 500, 614, 718, 784, 822, 832, 855, 920, 963, 999, 1025, 1048, 1053, 1083, 1126, 1142, 1203, 1205, 1235, 1291, 1332, 1360, 1373, 1413, 1472, 1503, 1516, 1710, 3084, 3146, 3150, 3155, 3182, 3187, 3225, 3234, 3247
Zero-point energy: 367.8 kJ/mol
Entropy at 298.15 K (vibrations below 60 cm^-1 counted as 60): 384.6 J/(mol K)
Rotational constants (GHz): 4.246, 0.734, 0.675

## Clc1ccc(/C=C/OC[C@H]2CO2)cc1, C11H11ClO2

Harmonic vibrations (cm^-1): 30, 46, 59, 71, 126, 168, 196, 220, 280, 303, 353, 383, 405, 416, 440, 491, 522, 568, 643, 714, 726, 798, 826, 838, 860, 869, 881, 933, 961, 972, 980, 1002, 1021, 1033, 1102, 1120, 1122, 1151, 1163, 1179, 1196, 1199, 1263, 1282, 1296, 1306, 1326, 1351, 1368, 1384, 1435, 1456, 1488, 1532, 1536, 1611, 1644, 1697, 3034, 3108, 3112, 3150, 3181, 3186, 3200, 3202, 3209, 3210, 3212
Zero-point energy: 515.3 kJ/mol
Entropy at 298.15 K (vibrations below 60 cm^-1 counted as 60): 480.0 J/(mol K)
Rotational constants (GHz): 1.799, 0.217, 0.196

## Clc1ccc(CO/C=C/Oc2ccccc2)cc1, C15H13ClO2

Harmonic vibrations (cm^-1): 18, 28, 40, 51, 63, 124, 153, 205, 234, 260, 278, 330, 350, 361, 373, 412, 421, 429, 478, 514, 531, 593, 617, 639, 645, 692, 704, 724, 768, 809, 818, 836, 841, 847, 848, 909, 936, 962, 982, 987, 989, 999, 1016, 1034, 1042, 1045, 1100, 1120, 1123, 1160, 1172, 1189, 1194, 1204, 1236, 1265, 1288, 1311, 1320, 1329, 1334, 1350, 1355, 1398, 1440, 1491, 1504, 1528, 1531, 1624, 1637, 1648, 1649, 1726, 3025, 3105, 3172, 3180, 3190, 3194, 3199, 3203, 3206, 3212, 3213, 3214, 3223
Zero-point energy: 637.0 kJ/mol
Entropy at 298.15 K (vibrations below 60 cm^-1 counted as 60): 528.4 J/(mol K)
Rotational constants (GHz): 0.431, 0.308, 0.195

## Clc1ccc(CO/C=C\Oc2ccccc2)cc1, C15H13ClO2

Harmonic vibrations (cm^-1): 16, 29, 37, 41, 67, 96, 152, 176, 214, 266, 274, 303, 350, 369, 407, 412, 419, 441, 494, 513, 545, 620, 631, 641, 673, 702, 732, 733, 765, 801, 816, 836, 840, 851, 858, 901, 908, 956, 972, 978, 982, 997, 1017, 1026, 1037, 1044, 1082, 1099, 1118, 1124, 1149, 1171, 1188, 1195, 1236, 1247, 1277, 1304, 1317, 1326, 1341, 1355, 1381, 1420, 1440, 1492, 1501, 1530, 1531, 1624, 1639, 1647, 1649, 1734, 3020, 3112, 3146, 3176, 3181, 3184, 3188, 3191, 3202, 3207, 3210, 3211, 3213
Zero-point energy: 635.8 kJ/mol
Entropy at 298.15 K (vibrations below 60 cm^-1 counted as 60): 528.6 J/(mol K)
Rotational constants (GHz): 0.469, 0.392, 0.246